**Computed conformers (isolated molecules, atoms numbered as in the SMILES, hydrogens last, ±0.1 kcal/mol)**

**O=C1[C@@H](Br)CC[C@H]1[SiH3]**

conformer: shape, energy above the lowest (kcal/mol)
1: differs in other angles, 0.00
2: differs in other angles, 1.17

**O=C1[C@H]([SiH3])CC[C@H]1C1CCC1**

1: C6-C7-C8-C9 -170°, 0.00
2: C6-C7-C8-C9 57°, 0.29
3: C6-C7-C8-C9 -180°, 0.65
4: C6-C7-C8-C9 43°, 0.82
5: C6-C7-C8-C9 -67°, 0.96

**O=C1[C@H](CCl)CC[C@@H]1[SiH3]**

1: C2-C3-C4-Cl5 -65°, 0.00
2: C2-C3-C4-Cl5 175°, 0.13
3: C2-C3-C4-Cl5 -65°, 1.50
4: C2-C3-C4-Cl5 178°, 1.51
5: C2-C3-C4-Cl5 81°, 3.07

**O=C1[C@H]([SiH3])CC[C@H]1[N+](=O)[O-]**

1: C6-C7-N8-O9 -113°, 0.00
2: C6-C7-N8-O9 -137°, 0.10

**O=C1[C@@H](C(F)(F)F)CC[C@H]1c1ccc(Cl)cc1**

1: C2-C3-C4-F5 175°; C9-C10-C11-C12 -112°, 0.00
2: C2-C3-C4-F5 -66°; C9-C10-C11-C12 -177°, 0.52
3: C2-C3-C4-F5 -66°; C9-C10-C11-C12 -68°, 0.88

**O=C1[C@H](c2ccc(F)cc2)CC[C@H]1C1CC1**

1: C2-C3-C4-C5 -124°; C12-C13-C14-C15 -86°, 0.00
2: C2-C3-C4-C5 -120°; C12-C13-C14-C15 158°, 0.34
3: C2-C3-C4-C5 -45°; C12-C13-C14-C15 -31°, 0.37
4: C2-C3-C4-C5 -107°; C12-C13-C14-C15 162°, 0.95
5: C2-C3-C4-C5 -112°; C12-C13-C14-C15 24°, 1.14